# Computed conformers (isolated molecules, atoms numbered as in the SMILES, hydrogens last, machine-learned potential, ±0.4 kJ/mol)

## O=CCC(=O)CC1CC1

conformer,shape,relative energy (kJ/mol)
1,O1-C2-C3-C4 -125°; C2-C3-C4-O5 -75°; C3-C4-C6-C7 -58°; C4-C6-C7-C8 -144°,0.00
2,O1-C2-C3-C4 -111°; C2-C3-C4-O5 -80°; C3-C4-C6-C7 -169°; C4-C6-C7-C8 87°,1.73
3,O1-C2-C3-C4 -90°; C2-C3-C4-O5 -105°; C3-C4-C6-C7 63°; C4-C6-C7-C8 -160°,1.85
4,O1-C2-C3-C4 -117°; C2-C3-C4-O5 -74°; C3-C4-C6-C7 -177°; C4-C6-C7-C8 -159°,2.51
5,O1-C2-C3-C4 -7°; C2-C3-C4-O5 -104°; C3-C4-C6-C7 -165°; C4-C6-C7-C8 85°,2.68

## CC(=O)c1coc(F)n1

conformer,shape,relative energy (kJ/mol)
1,C1-C2-C4-C5 179°,0.00
2,C1-C2-C4-C5 0°,13.10

## CP(C)c1cccc(P(C)(C)=O)c1

conformer,shape,relative energy (kJ/mol)
1,C1-P2-C4-C5 -129°; C7-C8-P9-C10 -55°,0.00
2,C1-P2-C4-C5 -51°; C7-C8-P9-C10 -125°,0.56
3,C1-P2-C4-C5 173°; C7-C8-P9-C10 -56°,0.97
4,C1-P2-C4-C5 -129°; C7-C8-P9-C10 125°,1.80
5,C1-P2-C4-C5 -69°; C7-C8-P9-C10 126°,2.04

## C#Cc1c(CN)nsc1[N+](=O)[O-]

conformer,shape,relative energy (kJ/mol)
1,C3-C4-C5-N6 70°; C4-C5-N6-H16 57°; S8-C9-N10-O11 1°,0.00
2,C3-C4-C5-N6 179°; C4-C5-N6-H16 58°; S8-C9-N10-O11 1°,0.22
3,C3-C4-C5-N6 -82°; C4-C5-N6-H16 172°; S8-C9-N10-O11 179°,5.31